Relaxed molecules: computed positions (Å); atoms in the order of the SMILES, hydrogens last

# C=C(/C=C/Br)C(C)C

Double bonds: C1=C2, C3=C4

C3=C4 E: C2 and Br5 on opposite sides

{"atoms": ["C", "C", "C", "C", "Br", "C", "C", "C", "H", "H", "H", "H", "H", "H", "H", "H", "H", "H", "H"],
 "positions": [[-0.166, -1.377, 1.483], [0.169, -0.284, 0.779], [1.335, 0.485, 1.221], [1.753, 1.627, 0.672], [3.252, 2.558, 1.326], [-0.588, 0.173, -0.447], [-1.991, -0.409, -0.546], [0.203, -0.155, -1.717], [0.422, -1.682, 2.338], [-1.02, -1.985, 1.23], [1.882, 0.086, 2.068], [1.29, 2.115, -0.17], [-0.688, 1.26, -0.378], [-2.514, 0.027, -1.396], [-2.572, -0.21, 0.354], [-1.959, -1.488, -0.701], [-0.29, 0.264, -2.593], [0.262, -1.237, -1.844], [1.22, 0.232, -1.677]]}

# CC[C@@H]1CC[C@H]1c1ccc(N)cc1

Aromatic bonds: C7:C8, C7:C13, C8:C9, C9:C10, C10:C12, C12:C13

{"atoms": ["C", "C", "C", "C", "C", "C", "C", "C", "C", "C", "N", "C", "C", "H", "H", "H", "H", "H", "H", "H", "H", "H", "H", "H", "H", "H", "H", "H", "H", "H"],
 "positions": [[-1.675, -1.785, 1.44], [-2.451, -0.474, 1.403], [-1.565, 0.708, 1.077], [-2.196, 2.097, 0.842], [-1.14, 2.338, -0.256], [-0.949, 0.802, -0.347], [0.402, 0.229, -0.636], [0.605, -0.631, -1.715], [1.854, -1.17, -1.993], [2.951, -0.863, -1.19], [4.226, -1.352, -1.497], [2.762, 0.001, -0.109], [1.51, 0.533, 0.158], [-2.328, -2.627, 1.662], [-0.896, -1.751, 2.204], [-1.187, -1.975, 0.484], [-3.245, -0.533, 0.654], [-2.942, -0.305, 2.365], [-0.761, 0.792, 1.815], [-3.193, 1.995, 0.413], [-2.235, 2.791, 1.679], [-1.438, 2.86, -1.162], [-0.245, 2.807, 0.151], [-1.674, 0.395, -1.058], [-0.233, -0.885, -2.352], [1.982, -1.83, -2.843], [4.84, -1.418, -0.703], [4.218, -2.213, -2.017], [3.605, 0.257, 0.522], [1.397, 1.2, 1.004]]}